Tautomers, computed (isolated molecules, 298.15 K, machine-learned potential, ±1.7 kJ/mol)

tautomer A: tautomer B | ΔH (A to B) (kJ/mol) | ΔG (A to B) (kJ/mol)
- CSc1ccc(C)nc1: C=C1C=CC(SC)=CN1 | 89.6 | 90.3